Calculated reaction enthalpies from bond strengths (gas phase, 298.15 K, bond dissociation enthalpies in kJ/mol, from a machine-learned potential, ±1.9 kJ/mol)

CC=CCC#N + ClCl (chlorine) -> CC=CC(Cl)C#N + Cl (hydrogen chloride)
Broken: C-H in CC=CCC#N 339, Cl-Cl in ClCl (chlorine) 242
Formed: C-Cl in CC=CC(Cl)C#N 248, H-Cl in Cl (hydrogen chloride) 431
ΔH = 581 - 679 = -98 kJ/mol